**Conformers (computed, isolated molecules, atoms numbered as in the SMILES, hydrogens last, machine-learned potential, ±0.004 eV)**

C[C@@]12CCCC[C@H]1C[C@H](CCO)CCO2

conformer  shape                                                                                                                      energy above the lowest (eV)
1          C8-C9-C10-C11 55°; C9-C10-C11-O12 57°; C10-C11-O12-H35 178°; C1 on C2 axial; O15 on C2 equatorial; C8 on C7 equatorial     0.000
2          C8-C9-C10-C11 50°; C9-C10-C11-O12 56°; C10-C11-O12-H35 176°; C1 on C2 axial; O15 on C2 equatorial; C8 on C7 equatorial     0.004
3          C8-C9-C10-C11 167°; C9-C10-C11-O12 -60°; C10-C11-O12-H35 -61°; C1 on C2 axial; O15 on C2 equatorial; C8 on C7 equatorial   0.031
4          C8-C9-C10-C11 178°; C9-C10-C11-O12 -62°; C10-C11-O12-H35 65°; C1 on C2 axial; O15 on C2 equatorial; C8 on C7 equatorial    0.039
5          C8-C9-C10-C11 165°; C9-C10-C11-O12 -59°; C10-C11-O12-H35 -178°; C1 on C2 axial; O15 on C2 equatorial; C8 on C7 equatorial  0.047

[SiH3]CSSC[SiH3]

conformer  shape                                                    energy above the lowest (eV)
1          Si1-C2-S3-S4 180°; C2-S3-S4-C5 85°; S3-S4-C5-Si6 180°    0.000
2          Si1-C2-S3-S4 179°; C2-S3-S4-C5 -96°; S3-S4-C5-Si6 62°    0.014
3          Si1-C2-S3-S4 61°; C2-S3-S4-C5 -95°; S3-S4-C5-Si6 -168°   0.014
4          Si1-C2-S3-S4 -178°; C2-S3-S4-C5 -84°; S3-S4-C5-Si6 -74°  0.016
5          Si1-C2-S3-S4 -75°; C2-S3-S4-C5 -85°; S3-S4-C5-Si6 -75°   0.032